Conformers, computed (isolated molecules, atoms numbered as in the SMILES, hydrogens last, ±0.004 eV):

**C#CCC1=CCC[C@@H]1[C@H]1CO1**

conformer	shape	relative energy (eV)
1	C2-C3-C4-C5 1°; C7-C8-C9-C10 97°	0.000
2	C2-C3-C4-C5 -119°; C7-C8-C9-C10 104°	0.033
3	C2-C3-C4-C5 -109°; C7-C8-C9-C10 99°	0.052
4	C2-C3-C4-C5 -2°; C7-C8-C9-C10 -26°	0.068
5	C2-C3-C4-C5 -127°; C7-C8-C9-C10 -26°	0.074

**C[C@@H]1CO[C@@]2(F)C[C@@]12S(=O)(=O)c1ccc(C=O)c(N)c1**

conformer	shape	relative energy (eV)
1	C7-C8-S9-O10 103°; C8-S9-C12-C13 -118°; C14-C15-C16-O17 -179°; C15-C18-N19-H32 -173°; hydrogen bond N19-H···O17 1.96 Å	0.000
2	C7-C8-S9-O10 99°; C8-S9-C12-C13 62°; C14-C15-C16-O17 179°; C15-C18-N19-H32 9°; hydrogen bond N19-H···O17 1.96 Å	0.033
3	C7-C8-S9-O10 -151°; C8-S9-C12-C13 -71°; C14-C15-C16-O17 -179°; C15-C18-N19-H32 -7°; hydrogen bond N19-H···O17 1.95 Å	0.057

**C[C@@H]1CO[C@]2(F)C[C@]12S(=O)(=O)c1ccc(C=O)c(N)c1**

conformer	shape	relative energy (eV)
1	C7-C8-S9-O10 -103°; C8-S9-C12-C13 99°; C14-C15-C16-O17 -179°; C15-C18-N19-H32 -6°; hydrogen bond N19-H···O17 1.96 Å	0.000
2	C7-C8-S9-O10 -102°; C8-S9-C12-C13 -79°; C14-C15-C16-O17 -179°; C15-C18-N19-H32 -168°; hydrogen bond N19-H···O17 1.96 Å	0.008
3	C7-C8-S9-O10 20°; C8-S9-C12-C13 72°; C14-C15-C16-O17 179°; C15-C18-N19-H32 170°; hydrogen bond N19-H···O17 1.95 Å	0.085
4	C7-C8-S9-O10 147°; C8-S9-C12-C13 -91°; C14-C15-C16-O17 179°; C15-C18-N19-H32 173°; hydrogen bond N19-H···O17 1.96 Å	0.117

**N#C[C@@H](C=O)CC=O**

conformer	shape	relative energy (eV)
1	C2-C3-C4-O5 126°; C2-C3-C6-C7 165°; C3-C6-C7-O8 -12°	0.000
2	C2-C3-C4-O5 173°; C2-C3-C6-C7 -66°; C3-C6-C7-O8 -7°	0.021
3	C2-C3-C4-O5 142°; C2-C3-C6-C7 76°; C3-C6-C7-O8 8°	0.040

**CC(=O)OCC1CCC1**

conformer	shape	relative energy (eV)
1	C1-C2-O4-C5 180°; C2-O4-C5-C6 180°; O4-C5-C6-C7 -53°	0.000
2	C1-C2-O4-C5 -180°; C2-O4-C5-C6 180°; O4-C5-C6-C7 -173°	0.001
3	C1-C2-O4-C5 -178°; C2-O4-C5-C6 83°; O4-C5-C6-C7 66°	0.001
4	C1-C2-O4-C5 -178°; C2-O4-C5-C6 95°; O4-C5-C6-C7 -74°	0.009
5	C1-C2-O4-C5 180°; C2-O4-C5-C6 179°; O4-C5-C6-C7 -72°	0.016

**C#C[C@@H](N)C(=O)NCS(C)(=O)=O**

conformer	shape	relative energy (eV)
1	C2-C3-N4-H15 -39°; C2-C3-C5-O6 81°; C3-C5-N7-C8 172°; C5-N7-C8-S9 -96°; N7-C8-S9-C10 62°	0.000
2	C2-C3-N4-H15 -77°; C2-C3-C5-O6 39°; C3-C5-N7-C8 178°; C5-N7-C8-S9 -95°; N7-C8-S9-C10 71°; hydrogen bond N7-H···N4 2.12 Å	0.005
3	C2-C3-N4-H15 -156°; C2-C3-C5-O6 80°; C3-C5-N7-C8 -179°; C5-N7-C8-S9 94°; N7-C8-S9-C10 -72°	0.021
4	C2-C3-N4-H15 39°; C2-C3-C5-O6 41°; C3-C5-N7-C8 -175°; C5-N7-C8-S9 95°; N7-C8-S9-C10 -69°	0.023
5	C2-C3-N4-H15 51°; C2-C3-C5-O6 -157°; C3-C5-N7-C8 179°; C5-N7-C8-S9 97°; N7-C8-S9-C10 -69°	0.030